Calculated isomers (isolated molecules, 298.15 K, ±1.2 kJ/mol)

C6H10O2S:

| isomer | ΔH relative to the lowest isomer listed (kJ/mol) |
| --- | --- |
| CO[C@@H]1CC[C@@H](S)C1=O | 0 |
| CO[C@@H]1CC[C@H](S)C1=O | 3 |

C15H26ClNO4S2:

| isomer | ΔH relative to the lowest isomer listed (kJ/mol) |
| --- | --- |
| OCON[C@@H]1C[C@@H]1S[C@H]([C@@H](O)Cl)[C@]12CCSCC[C@H]1CCCO2 | 0 |
| OCON[C@@H]1C[C@@H]1S[C@@H]([C@H](O)Cl)[C@@]12CCSCC[C@H]1CCCO2 | 3 |
| OCON[C@@H]1C[C@@H]1S[C@@H]([C@H](O)Cl)[C@@]12CCSCC[C@@H]1CCCO2 | 6 |
| OCON[C@@H]1C[C@@H]1S[C@@H]([C@@H](O)Cl)[C@]12CCSCC[C@@H]1CCCO2 | 21 |

C6H9NO2:

| isomer | ΔH relative to the lowest isomer listed (kJ/mol) |
| --- | --- |
| CO/C=C/C=N/[C@@H]1CO1 | 0 |
| CO/C=C\C=N\[C@@H]1CO1 | 12 |
| CO/C=C/C=N\[C@@H]1CO1 | 13 |
| CO/C=C\C=N/[C@@H]1CO1 | 27 |

C11H20BN5O3S2:

| isomer | ΔH relative to the lowest isomer listed (kJ/mol) |
| --- | --- |
| CC(C)(CN[C@@H]1C[C@@H](/C=N/O)CCS1)OB(O)c1nnns1 | 0 |
| CC(C)(CN[C@@H]1C[C@@H](/C=N\O)CCS1)OB(O)c1nnns1 | 0 |
| CC(C)(CN[C@@H]1C[C@H](/C=N\O)CCS1)OB(O)c1nnns1 | 16 |
| CC(C)(CN[C@@H]1C[C@H](/C=N/O)CCS1)OB(O)c1nnns1 | 17 |

C7H8N8O3S2:

| isomer | ΔH relative to the lowest isomer listed (kJ/mol) |
| --- | --- |
| CSc1nnc(O)c(/N=C(/c2cnn[nH]2)S(N)(=O)=O)n1 | 0 |
| CSc1nnc(O)c(/N=C(\c2cnn[nH]2)S(N)(=O)=O)n1 | 10 |

CHClN4:

| isomer | ΔH relative to the lowest isomer listed (kJ/mol) |
| --- | --- |
| Clc1nn[nH]n1 | 0 |
| Clc1nnn[nH]1 | 10 |

C12H14F3N3O4S:

| isomer | ΔH relative to the lowest isomer listed (kJ/mol) |
| --- | --- |
| CS(=O)(=O)c1ccc(NC(=O)[C@@H]2CCOC[C@H]2C(F)(F)F)nn1 | 0 |
| CS(=O)(=O)c1ccc(NC(=O)[C@@H]2CCOC[C@@H]2C(F)(F)F)nn1 | 14 |

C8H18OSSi:

| isomer | ΔH relative to the lowest isomer listed (kJ/mol) |
| --- | --- |
| C[S@@](=O)[C@H]1CC[C@@H]1[Si](C)(C)C | 0 |
| C[S@@](=O)[C@@H]1CC[C@H]1[Si](C)(C)C | 1 |
| C[S@@](=O)[C@@H]1CC[C@@H]1[Si](C)(C)C | 2 |
| C[S@@](=O)[C@H]1CC[C@H]1[Si](C)(C)C | 4 |